Enthalpies of homolysis, computed (gas phase, 298.15 K, machine-learned potential, ±0.5 kcal/mol):

**COC(=O)N1CCC(SC)CC1=O**

| bond | radicals formed | enthalpy of homolysis (kcal/mol) |
| --- | --- | --- |
| C-H | [CH2]OC(=O)N1CCC(SC)CC1=O + [H] | 99.7 |
| C-H | COC(=O)N1C[CH]C(SC)CC1=O + [H] | 98.8 |
| C-N | CO[C]=O + CSC1CC[N]C(=O)C1 | 97.4 |
| C-O | C[O] + CSC1CCN([C]=O)C(=O)C1 | 96.1 |
| C-H | COC(=O)N1[CH]CC(SC)CC1=O + [H] | 94.4 |
| C-H | [CH2]SC1CCN(C(=O)OC)C(=O)C1 + [H] | 93.8 |
| C-H | COC(=O)N1CCC(SC)[CH]C1=O + [H] | 92.4 |
| C-H | COC(=O)N1CC[C](SC)CC1=O + [H] | 91.6 |
| C-O | [CH3] + CSC1CCN(C([O])=O)C(=O)C1 | 82.7 |
| C-S | COC(=O)N1CCC([S])CC1=O + [CH3] | 74.5 |
| C-S | COC(=O)N1CC[CH]CC1=O + C[S] | 70.7 |

**COC1CCN(Br)C(=O)C1**

| bond | radicals formed | enthalpy of homolysis (kcal/mol) |
| --- | --- | --- |
| C-H | COC1[CH]CN(Br)C(=O)C1 + [H] | 101.3 |
| C-H | [CH2]OC1CCN(Br)C(=O)C1 + [H] | 96.2 |
| C-H | COC1[CH]C(=O)N(Br)CC1 + [H] | 96.1 |
| C-H | CO[C]1CCN(Br)C(=O)C1 + [H] | 95.9 |
| C-H | COC1C[CH]N(Br)C(=O)C1 + [H] | 93.7 |
| C-O | C[O] + O=C1C[CH]CCN1Br | 86.9 |
| C-O | [CH3] + [O]C1CCN(Br)C(=O)C1 | 85.6 |
| Br-N | COC1CC[N]C(=O)C1 + [Br] | 53.5 |